Deprotonation enthalpies (computed, isolated molecules, 298.15 K, ±2 kJ/mol):

C=Cc1c[nH]c2cc([N+](=O)[O-])ccc12

ion formed: atom, deprotonation enthalpy (kJ/mol)
- C=Cc1c[n-]c2cc([N+](=O)[O-])ccc12: N, 1380

C=Cc1ccc2c(C#N)c[nH]c2c1

- C=Cc1ccc2c(C#N)c[n-]c2c1: N, 1379

C=Cc1ccc2c(C(=O)OC)c[nH]c2c1

- C=Cc1ccc2c(C(=O)OC)c[n-]c2c1: N, 1402